Distorted molecules: calculated positions (Å) and forces (eV/Å, ±0.009); atoms in the order of the SMILES, hydrogens last

**CP(C)C[C@H](CC=O)c1ccc(C#N)cc1**

Energy above the relaxed shape: 1.946 eV

atom x y z Fx Fy Fz
C1 -2.491 -2.923 1.727 1.504 -2.488 -2.498
P2 -0.901 -2.152 1.989 2.641 0.504 0.232
C3 0.290 -3.282 1.061 -2.027 -2.304 1.711
C4 -0.870 -0.788 0.766 -2.303 -1.294 -3.147
C5 0.344 0.061 0.568 -0.818 0.347 3.010
C6 0.502 0.864 1.892 -0.310 3.140 -2.667
C7 1.880 1.483 1.981 -2.468 2.519 4.329
O8 2.837 1.235 1.370 2.730 -1.248 -2.493
C9 0.327 0.917 -0.633 2.746 -0.780 -0.953
C10 -0.727 1.650 -1.034 -2.727 -0.043 2.648
C11 -0.709 2.432 -2.147 -1.306 0.422 -0.354
C12 0.327 2.449 -2.992 4.626 -2.499 -0.432
C13 0.375 3.141 -4.217 0.343 4.806 -5.084
N14 0.482 3.897 -5.178 -0.582 -3.973 4.589
C15 1.530 1.621 -2.681 -3.660 0.623 2.812
C16 1.501 0.917 -1.445 -0.128 0.366 -1.575
H17 -2.438 -3.881 2.289 -0.396 0.656 -0.259
H18 -3.237 -2.292 2.059 -1.671 1.063 0.765
H19 -2.622 -3.175 0.620 -0.117 0.296 1.351
H20 1.310 -3.015 1.018 0.967 0.817 0.122
H21 0.275 -4.260 1.696 0.026 1.403 -1.256
H22 -0.075 -3.508 0.057 -0.027 -0.002 0.052
H23 -1.774 -0.199 0.961 0.125 0.221 -0.011
H24 -1.068 -1.260 -0.299 0.034 0.562 1.823
H25 1.158 -0.599 0.564 1.408 -0.795 -0.480
H26 -0.245 1.777 1.831 1.285 -1.688 0.415
H27 0.310 0.322 2.774 -0.331 -0.827 1.037
H28 1.994 2.299 2.847 -0.501 -1.189 -1.240
H29 -1.635 1.603 -0.344 1.089 0.321 -1.301
H30 -1.551 2.977 -2.454 -1.153 0.679 -0.002
H31 2.350 1.595 -3.312 1.349 0.004 -1.130
H32 2.353 0.286 -1.171 -0.350 0.383 -0.015

**Cc1ccc(/C(O)=C/C(=O)CP(C)C)cc1**

Energy above the relaxed shape: 0.513 eV

atom x y z Fx Fy Fz
C1 -0.401 1.265 -5.550 -1.110 0.823 1.175
C2 -0.211 1.160 -4.035 0.270 1.655 -1.130
C3 -0.238 -0.040 -3.433 0.043 -2.141 1.963
C4 -0.002 -0.194 -2.033 0.132 2.738 -1.386
C5 0.296 0.960 -1.308 -0.122 0.179 0.867
C6 0.543 0.884 0.182 -0.272 1.022 -2.051
O7 0.460 2.041 0.791 -0.115 0.709 0.268
C8 0.868 -0.236 0.831 0.336 -2.420 0.663
C9 1.099 -0.274 2.268 -0.258 1.538 -0.101
O10 1.005 0.800 2.931 0.198 -1.169 -0.420
C11 1.392 -1.571 2.950 -0.287 0.610 -1.011
P12 -0.094 -2.348 3.683 -0.660 -0.630 0.099
C13 -0.712 -1.028 4.780 0.418 -0.626 0.617
C14 -1.347 -2.231 2.328 -0.158 1.086 0.490
C15 0.315 2.252 -1.946 0.315 -2.442 2.547
C16 0.077 2.302 -3.245 -0.416 1.424 -3.795
H17 -1.143 0.522 -5.852 0.244 0.129 -0.223
H18 0.527 1.120 -6.045 0.777 -0.364 -0.512
H19 -0.755 2.275 -5.842 0.076 -0.614 0.248
H20 -0.437 -0.945 -3.981 -0.125 -0.083 -0.309
H21 -0.086 -1.114 -1.549 -0.074 -1.345 0.472
H22 0.659 1.841 1.743 0.021 0.094 0.252
H23 0.921 -1.160 0.244 0.123 0.400 0.474
H24 2.056 -1.387 3.763 0.606 0.070 0.600
H25 1.840 -2.254 2.233 0.047 -0.197 0.097
H26 -0.837 -0.083 4.313 0.051 0.871 -0.507
H27 -1.671 -1.336 5.172 -0.269 -0.233 0.135
H28 -0.025 -0.932 5.629 -0.142 0.065 -0.177
H29 -2.290 -2.615 2.731 0.181 -0.026 -0.140
H30 -1.044 -2.823 1.482 0.043 -0.250 -0.350
H31 -1.511 -1.175 2.014 0.099 -0.726 0.091
H32 0.543 3.093 -1.351 0.148 0.783 0.415
H33 0.128 3.281 -3.791 -0.118 -0.929 0.642

**CC(=O)C/C(O)=C/C1CCC1**

Energy above the relaxed shape: 0.460 eV

atom x y z Fx Fy Fz
C1 -2.412 -0.279 -3.282 -0.441 -0.204 0.158
C2 -0.934 -0.298 -3.032 -6.074 -5.136 5.118
O3 -0.219 0.311 -3.639 6.674 5.709 -5.711
C4 -0.417 -1.168 -1.902 -0.108 -0.301 0.414
C5 0.380 -0.356 -0.917 -0.131 -0.123 -0.041
O6 1.423 0.345 -1.441 0.049 0.073 -0.109
C7 0.125 -0.348 0.395 0.028 0.035 0.057
C8 0.903 0.406 1.410 -0.039 -0.027 -0.006
C9 0.140 1.286 2.434 0.025 0.004 -0.016
C10 1.166 0.856 3.504 -0.024 -0.015 0.013
C11 1.493 -0.366 2.620 0.022 0.003 -0.003
H12 -2.766 -1.293 -3.467 -0.041 0.010 -0.002
H13 -2.918 0.079 -2.384 -0.041 -0.005 -0.014
H14 -2.645 0.362 -4.125 0.014 0.011 -0.003
H15 -1.230 -1.675 -1.389 0.031 -0.039 0.049
H16 0.234 -1.921 -2.355 -0.005 -0.006 -0.015
H17 1.254 0.465 -2.387 0.050 -0.022 0.116
H18 -0.697 -0.961 0.746 0.009 0.003 -0.011
H19 1.684 0.990 0.927 0.006 0.007 0.000
H20 -0.843 0.861 2.642 -0.010 -0.006 0.002
H21 0.032 2.344 2.208 -0.005 0.008 0.006
H22 2.005 1.548 3.544 0.011 0.010 0.003
H23 0.804 0.675 4.514 0.011 0.006 -0.009
H24 0.857 -1.215 2.874 -0.003 0.005 0.003
H25 2.526 -0.701 2.552 -0.006 0.003 0.002

**COc1ccc(CC(=O)[SiH3])cc1**

Energy above the relaxed shape: 2.425 eV

atom x y z Fx Fy Fz
C1 -1.425 -3.743 0.169 2.923 -6.117 0.180
O2 -1.940 -2.589 0.495 -2.916 2.543 0.467
C3 -1.390 -1.533 -0.068 4.121 3.188 -0.298
C4 -1.957 -0.218 0.178 -1.021 -3.659 1.672
C5 -1.282 0.875 -0.101 3.952 3.816 -2.695
C6 0.042 0.943 -0.815 -2.828 -0.981 0.952
C7 0.671 2.255 -1.158 4.258 -1.425 -1.154
C8 2.103 2.351 -0.186 -4.869 -0.241 -0.849
O9 3.180 2.393 -0.646 2.125 0.063 -1.029
Si10 1.646 2.275 1.608 0.537 0.911 2.756
C11 0.574 -0.305 -1.091 1.155 -0.376 0.783
C12 0.016 -1.519 -0.577 -3.118 0.953 -0.837
H13 -1.251 -3.989 -0.902 -0.315 0.729 0.403
H14 -1.977 -4.635 0.581 -0.213 1.298 -0.362
H15 -0.438 -3.898 0.690 -0.364 0.303 -0.620
H16 -2.810 -0.110 0.866 0.057 -0.411 -0.801
H17 -1.666 1.876 0.067 -0.383 -0.252 0.430
H18 1.234 2.255 -2.188 -1.658 0.108 1.572
H19 0.029 3.080 -0.991 -0.479 0.896 0.035
H20 0.223 2.880 1.999 1.439 -0.912 -0.640
H21 2.027 0.937 2.242 -0.597 0.673 -0.421
H22 2.709 3.256 2.154 -0.833 -0.573 -0.122
H23 1.595 -0.359 -1.547 -1.019 -0.068 0.255
H24 0.522 -2.410 -0.889 0.045 -0.467 0.319